Distorted molecules, calculated positions (Å) and forces (eV/Å, ±0.009). Atoms in the order of the SMILES, hydrogens last

**N#C[C@@H](CCCl)c1ccco1**

Energy above the relaxed shape: 1.817 eV

{"atoms": ["N", "C", "C", "C", "C", "Cl", "C", "C", "C", "C", "O", "H", "H", "H", "H", "H", "H", "H", "H"],
 "positions": [[0.888, 1.563, -3.113], [0.894, 1.026, -1.969], [0.824, 0.736, -0.672], [0.146, 1.761, 0.219], [0.117, 1.424, 1.729], [1.755, 1.145, 2.41], [0.004, -0.65, -0.424], [0.387, -1.883, -0.01], [-0.738, -2.635, -0.105], [-1.731, -1.899, -0.553], [-1.257, -0.634, -0.786], [1.793, 0.544, -0.292], [0.788, 2.659, 0.143], [-0.869, 2.005, -0.148], [-0.479, 0.574, 1.799], [-0.392, 2.287, 2.298], [1.395, -2.059, 0.364], [-0.853, -3.747, 0.196], [-2.774, -2.056, -0.792]],
 "forces": [[0.135, -3.861, 7.515], [-0.167, 5.645, -12.928], [-2.682, -4.384, 5.939], [0.927, 2.028, 0.492], [-0.305, 2.414, -0.628], [-0.623, 0.027, -0.256], [2.875, 2.154, -0.787], [3.099, 2.28, 0.507], [-1.132, -6.215, 1.644], [-1.932, 1.477, -1.096], [-1.605, 0.256, -0.328], [1.14, -0.256, 0.538], [-0.597, -0.013, -0.182], [0.493, -0.208, 0.279], [-0.692, -1.696, 0.846], [1.026, -1.367, -0.856], [-0.529, -0.417, -0.183], [0.252, 2.178, -0.632], [0.317, -0.042, 0.114]]}

Bond to hydrogen, length, relaxed length, force on H away from its neighbour:
C3–H12 1.058 1.090 1.283
C4–H13 1.107 1.089 -0.344
C4–H14 1.107 1.091 -0.591
C5–H15 1.040 1.087 1.839
C5–H16 1.152 1.085 -1.900
C8–H17 1.089 1.075 -0.485
C9–H18 1.158 1.075 -2.281
C10–H19 1.081 1.073 -0.325

**CC(C)(C)/C=C\CC(=O)O**

Energy above the relaxed shape: 0.437 eV

{"atoms": ["C", "C", "C", "C", "C", "C", "C", "C", "O", "O", "H", "H", "H", "H", "H", "H", "H", "H", "H", "H", "H", "H", "H", "H"],
 "positions": [[0.692, 1.503, -0.134], [0.736, 0.203, -1.003], [-0.39, 0.254, -2.048], [2.043, 0.192, -1.674], [0.597, -1.033, -0.126], [-0.329, -1.39, 0.754], [-1.588, -0.644, 1.085], [-1.544, -0.101, 2.463], [-1.544, 1.04, 2.784], [-1.482, -1.121, 3.426], [1.454, 1.519, 0.632], [-0.335, 1.588, 0.412], [0.78, 2.347, -0.763], [-1.403, 0.287, -1.665], [-0.312, -0.609, -2.639], [-0.27, 1.134, -2.695], [2.931, 0.199, -0.955], [2.163, -0.64, -2.321], [2.199, 1.076, -2.291], [1.463, -1.745, -0.188], [-0.19, -2.321, 1.276], [-2.461, -1.355, 1.023], [-1.811, 0.173, 0.39], [-1.431, -0.632, 4.271]],
 "forces": [[-2.573, -1.365, 1.198], [-1.615, 0.958, 1.688], [0.321, 1.163, 0.278], [2.592, 0.721, 0.286], [1.625, -0.564, -0.306], [-0.438, 0.094, -0.072], [-1.193, -0.699, -0.791], [0.05, -1.753, 1.294], [-0.025, 1.155, 0.195], [-0.031, 1.315, -0.523], [0.269, -0.069, 0.097], [1.86, -0.037, -0.905], [0.214, 0.987, -0.692], [-0.002, 0.017, 0.4], [0.017, -1.204, -1.038], [0.063, -0.2, 0.138], [-1.261, -0.172, -0.682], [0.139, -0.995, -0.6], [-0.204, 0.142, -0.041], [-0.836, 0.689, -0.08], [-0.001, -0.119, 0.179], [0.814, 0.572, 0.156], [0.239, -0.236, 0.318], [-0.024, -0.403, -0.502]]}

Bond to hydrogen, length, relaxed length, force on H away from its neighbour:
C1–H11 1.081 1.090 0.257
C1–H12 1.166 1.088 -2.064
C1–H13 1.056 1.092 1.219
C3–H14 1.083 1.089 0.144
C3–H15 1.049 1.090 1.577
C3–H16 1.099 1.090 -0.235
C4–H17 1.143 1.090 -1.410
C4–H18 1.061 1.090 1.162
C4–H19 1.089 1.091 0.109
C5–H20 1.123 1.086 -1.077
C6–H21 1.076 1.083 0.190
C7–H22 1.128 1.092 -0.999
C7–H23 1.096 1.082 -0.426
O10–H24 0.978 0.965 -0.637